Bond lengths and angles (calculated, gas phase, atoms numbered as in the SMILES, hydrogens last):

C=C[C@@H]1S[C@H]1OC(=O)c1ccc([C@H](C)CC#N)nn1:

{"bond": "C1=C2", "length_angstrom": 1.333}
{"bond": "C2-C3", "length_angstrom": 1.472}
{"bond": "C3-S4", "length_angstrom": 1.844}
{"bond": "S4-C5", "length_angstrom": 1.792}
{"bond": "C5-O6", "length_angstrom": 1.405}
{"bond": "O6-C7", "length_angstrom": 1.341}
{"bond": "C7=O8", "length_angstrom": 1.204}
{"bond": "C7-C9", "length_angstrom": 1.495}
{"bond": "C9:C10", "length_angstrom": 1.394}
{"bond": "C10:C11", "length_angstrom": 1.376}
{"bond": "C11:C12", "length_angstrom": 1.396}
{"bond": "C12-C13", "length_angstrom": 1.508}
{"bond": "C13-C14", "length_angstrom": 1.522}
{"bond": "C13-C15", "length_angstrom": 1.542}
{"bond": "C15-C16", "length_angstrom": 1.463}
{"bond": "C16#N17", "length_angstrom": 1.156}
{"bond": "C12:N18", "length_angstrom": 1.337}
{"bond": "N18:N19", "length_angstrom": 1.326}
{"bond": "C5-C3", "length_angstrom": 1.473}
{"bond": "N19:C9", "length_angstrom": 1.331}
{"bond": "C1-H20", "length_angstrom": 1.079}
{"bond": "C1-H21", "length_angstrom": 1.082}
{"bond": "C2-H22", "length_angstrom": 1.083}
{"bond": "C3-H23", "length_angstrom": 1.083}
{"bond": "C5-H24", "length_angstrom": 1.081}
{"bond": "C10-H25", "length_angstrom": 1.079}
{"bond": "C11-H26", "length_angstrom": 1.079}
{"bond": "C13-H27", "length_angstrom": 1.090}
{"bond": "C14-H28", "length_angstrom": 1.089}
{"bond": "C14-H29", "length_angstrom": 1.089}
{"bond": "C14-H30", "length_angstrom": 1.090}
{"bond": "C15-H31", "length_angstrom": 1.090}
{"bond": "C15-H32", "length_angstrom": 1.089}

{"angle": "C1-C2-C3", "value_degrees": 122.8}
{"angle": "C2-C3-S4", "value_degrees": 117.4}
{"angle": "C2-C3-C5", "value_degrees": 120.5}
{"angle": "S4-C3-C5", "value_degrees": 64.3}
{"angle": "C3-S4-C5", "value_degrees": 47.8}
{"angle": "S4-C5-O6", "value_degrees": 117.9}
{"angle": "S4-C5-C3", "value_degrees": 68.0}
{"angle": "O6-C5-C3", "value_degrees": 114.0}
{"angle": "C5-O6-C7", "value_degrees": 114.3}
{"angle": "O6-C7-O8", "value_degrees": 124.3}
{"angle": "O6-C7-C9", "value_degrees": 113.0}
{"angle": "O8-C7-C9", "value_degrees": 122.7}
{"angle": "C7-C9-C10", "value_degrees": 118.1}
{"angle": "C7-C9-N19", "value_degrees": 118.2}

C[P@@](CCO[C@@H]1C[C@H](Oc2cccnn2)CCCO1)CS(N)(=O)=O:

{"bond": "C1-P2", "length_angstrom": 1.839}
{"bond": "P2-C3", "length_angstrom": 1.846}
{"bond": "C3-C4", "length_angstrom": 1.515}
{"bond": "C4-O5", "length_angstrom": 1.418}
{"bond": "O5-C6", "length_angstrom": 1.408}
{"bond": "C6-C7", "length_angstrom": 1.514}
{"bond": "C7-C8", "length_angstrom": 1.522}
{"bond": "C8-O9", "length_angstrom": 1.443}
{"bond": "O9-C10", "length_angstrom": 1.343}
{"bond": "C10:C11", "length_angstrom": 1.405}
{"bond": "C11:C12", "length_angstrom": 1.366}
{"bond": "C12:C13", "length_angstrom": 1.403}
{"bond": "C13:N14", "length_angstrom": 1.320}
{"bond": "N14:N15", "length_angstrom": 1.343}
{"bond": "C8-C16", "length_angstrom": 1.517}
{"bond": "C16-C17", "length_angstrom": 1.526}
{"bond": "C17-C18", "length_angstrom": 1.519}
{"bond": "C18-O19", "length_angstrom": 1.425}
{"bond": "P2-C20", "length_angstrom": 1.858}
{"bond": "C20-S21", "length_angstrom": 1.776}
{"bond": "S21-N22", "length_angstrom": 1.635}
{"bond": "S21=O23", "length_angstrom": 1.427}
{"bond": "S21=O24", "length_angstrom": 1.426}
{"bond": "O19-C6", "length_angstrom": 1.404}
{"bond": "N15:C10", "length_angstrom": 1.320}
{"bond": "C1-H25", "length_angstrom": 1.091}
{"bond": "C1-H26", "length_angstrom": 1.090}
{"bond": "C1-H27", "length_angstrom": 1.089}
{"bond": "C3-H28", "length_angstrom": 1.093}
{"bond": "C3-H29", "length_angstrom": 1.093}
{"bond": "C4-H30", "length_angstrom": 1.092}
{"bond": "C4-H31", "length_angstrom": 1.095}
{"bond": "C6-H32", "length_angstrom": 1.093}
{"bond": "C7-H33", "length_angstrom": 1.092}
{"bond": "C7-H34", "length_angstrom": 1.088}
{"bond": "C8-H35", "length_angstrom": 1.090}
{"bond": "C11-H36", "length_angstrom": 1.079}
{"bond": "C12-H37", "length_angstrom": 1.080}
{"bond": "C13-H38", "length_angstrom": 1.081}
{"bond": "C16-H39", "length_angstrom": 1.090}
{"bond": "C16-H40", "length_angstrom": 1.093}
{"bond": "C17-H41", "length_angstrom": 1.092}
{"bond": "C17-H42", "length_angstrom": 1.092}
{"bond": "C18-H43", "length_angstrom": 1.089}
{"bond": "C18-H44", "length_angstrom": 1.093}
{"bond": "C20-H45", "length_angstrom": 1.090}
{"bond": "C20-H46", "length_angstrom": 1.089}
{"bond": "N22-H47", "length_angstrom": 1.008}
{"bond": "N22-H48", "length_angstrom": 1.010}

{"angle": "C1-P2-C3", "value_degrees": 98.6}
{"angle": "C1-P2-C20", "value_degrees": 98.4}
{"angle": "C3-P2-C20", "value_degrees": 100.7}
{"angle": "P2-C3-C4", "value_degrees": 112.2}
{"angle": "C3-C4-O5", "value_degrees": 107.5}
{"angle": "C4-O5-C6", "value_degrees": 113.6}
{"angle": "O5-C6-C7", "value_degrees": 106.1}
{"angle": "O5-C6-O19", "value_degrees": 111.7}
{"angle": "C7-C6-O19", "value_degrees": 115.1}
{"angle": "C6-C7-C8", "value_degrees": 112.7}
{"angle": "C7-C8-O9", "value_degrees": 109.0}
{"angle": "C7-C8-C16", "value_degrees": 112.6}
{"angle": "O9-C8-C16", "value_degrees": 105.1}
{"angle": "C8-O9-C10", "value_degrees": 117.1}

CCc1ncccc1C(N)=O:

{"bond": "C1-C2", "length_angstrom": 1.528}
{"bond": "C2-C3", "length_angstrom": 1.501}
{"bond": "C3:N4", "length_angstrom": 1.340}
{"bond": "N4:C5", "length_angstrom": 1.333}
{"bond": "C5:C6", "length_angstrom": 1.388}
{"bond": "C6:C7", "length_angstrom": 1.385}
{"bond": "C7:C8", "length_angstrom": 1.393}
{"bond": "C8-C9", "length_angstrom": 1.496}
{"bond": "C9-N10", "length_angstrom": 1.367}
{"bond": "C9=O11", "length_angstrom": 1.216}
{"bond": "C8:C3", "length_angstrom": 1.405}
{"bond": "C1-H12", "length_angstrom": 1.088}
{"bond": "C1-H13", "length_angstrom": 1.089}
{"bond": "C1-H14", "length_angstrom": 1.089}
{"bond": "C2-H15", "length_angstrom": 1.089}
{"bond": "C2-H16", "length_angstrom": 1.087}
{"bond": "C5-H17", "length_angstrom": 1.083}
{"bond": "C6-H18", "length_angstrom": 1.080}
{"bond": "C7-H19", "length_angstrom": 1.082}
{"bond": "N10-H20", "length_angstrom": 1.003}
{"bond": "N10-H21", "length_angstrom": 1.005}

{"angle": "C1-C2-C3", "value_degrees": 110.9}
{"angle": "C2-C3-N4", "value_degrees": 115.1}
{"angle": "C2-C3-C8", "value_degrees": 123.6}
{"angle": "N4-C3-C8", "value_degrees": 121.4}
{"angle": "C3-N4-C5", "value_degrees": 118.9}
{"angle": "N4-C5-C6", "value_degrees": 123.7}
{"angle": "C5-C6-C7", "value_degrees": 117.8}
{"angle": "C6-C7-C8", "value_degrees": 119.4}
{"angle": "C7-C8-C9", "value_degrees": 119.7}
{"angle": "C7-C8-C3", "value_degrees": 118.8}
{"angle": "C9-C8-C3", "value_degrees": 121.5}
{"angle": "C8-C9-N10", "value_degrees": 114.7}
{"angle": "C8-C9-O11", "value_degrees": 123.1}
{"angle": "N10-C9-O11", "value_degrees": 122.1}